**Calculated enthalpies of isomers of C12H16O (isolated molecules, 298.15 K, from a machine-learned potential, ±0.2 kcal/mol)**

isomer	enthalpy above the lowest of these (kcal/mol)
C=C/C=C(/C(=O)C1CC1)C1CCC1	0.0
C=C/C=C(\C(=O)C1CC1)C1CCC1	0.7